Enthalpies of isomers (computed, isolated molecules, 298.15 K)

C8H13F3O2S (±1 kJ/mol):

{"isomer": "CS(=O)(=O)[C@H]1CCCC[C@H]1C(F)(F)F", "relative_enthalpy_kj_per_mol": 5}
{"isomer": "CS(=O)(=O)[C@H]1CCCC[C@@H]1C(F)(F)F", "relative_enthalpy_kj_per_mol": 0}

C6H12O3 (±1.7 kJ/mol):

{"isomer": "COCC(C)(C)C(=O)O", "relative_enthalpy_kj_per_mol": 51}
{"isomer": "COC(C)(C)CC(=O)O", "relative_enthalpy_kj_per_mol": 41}
{"isomer": "CC(C)(CO)CC(=O)O", "relative_enthalpy_kj_per_mol": 0}

C7H9NS2 (±0.8 kJ/mol):

{"isomer": "CS[C@H]1N[C@H]1c1cccs1", "relative_enthalpy_kj_per_mol": 9}
{"isomer": "CS[C@H]1N[C@@H]1c1cccs1", "relative_enthalpy_kj_per_mol": 0}

C19H19ClN2OS (±1.4 kJ/mol):

{"isomer": "C#Cc1ccc(O)c2c(/C(=C/[C@H]3CC[C@@H](Cl)S3)CCN)cncc12", "relative_enthalpy_kj_per_mol": 26}
{"isomer": "C#Cc1ccc(O)c2c(/C(=C/[C@H]3CC[C@H](Cl)S3)CCN)cncc12", "relative_enthalpy_kj_per_mol": 22}
{"isomer": "C#Cc1ccc(O)c2c(/C(=C\\[C@H]3CC[C@H](Cl)S3)CCN)cncc12", "relative_enthalpy_kj_per_mol": 5}
{"isomer": "C#Cc1ccc(O)c2c(/C(=C\\[C@H]3CC[C@@H](Cl)S3)CCN)cncc12", "relative_enthalpy_kj_per_mol": 0}

C16H22 (±1.1 kJ/mol):

{"isomer": "CC(C)(C)c1cccc(/C=C\\C2CCC2)c1", "relative_enthalpy_kj_per_mol": 5}
{"isomer": "CC(C)(C)c1cccc(/C=C/C2CCC2)c1", "relative_enthalpy_kj_per_mol": 0}

C13H20N2O (±1.1 kJ/mol):

{"isomer": "CC(C)[C@H]1CCC[C@H]1COc1ccnnc1", "relative_enthalpy_kj_per_mol": 5}
{"isomer": "CC(C)[C@H]1CCC[C@@H]1COc1ccnnc1", "relative_enthalpy_kj_per_mol": 0}

C11H13NO5 (±3 kJ/mol):

{"isomer": "O=[N+]([O-])c1ccc(C[C@H](O)[C@@H](O)[C@H]2CO2)cc1", "relative_enthalpy_kj_per_mol": 472}
{"isomer": "COC[C@H](O)C(=O)Cc1ccc([N+](=O)[O-])cc1", "relative_enthalpy_kj_per_mol": 418}
{"isomer": "COCCC(=O)[C@H](O)c1ccc([N+](=O)[O-])cc1", "relative_enthalpy_kj_per_mol": 417}
{"isomer": "COc1ccc(CC(=O)C[C@H](O)[N+](=O)[O-])cc1", "relative_enthalpy_kj_per_mol": 391}
{"isomer": "O=C(Cc1ccc([N+](=O)[O-])cc1)C[C@H](O)CO", "relative_enthalpy_kj_per_mol": 365}
{"isomer": "COCC[C@H](C(=O)O)c1ccc([N+](=O)[O-])cc1", "relative_enthalpy_kj_per_mol": 341}
{"isomer": "CO[C@H](Cc1ccc([N+](=O)[O-])cc1)OC(C)=O", "relative_enthalpy_kj_per_mol": 341}
{"isomer": "C[C@H](Cc1ccc([N+](=O)[O-])cc1)OC(=O)CO", "relative_enthalpy_kj_per_mol": 323}
{"isomer": "CC(=O)O[C@H](CO)Cc1ccc([N+](=O)[O-])cc1", "relative_enthalpy_kj_per_mol": 322}
{"isomer": "COc1ccc([C@H](NOC(C)=O)C(=O)O)cc1", "relative_enthalpy_kj_per_mol": 206}
{"isomer": "COC(=O)c1cnccc1O[C@H](C)C(=O)OC", "relative_enthalpy_kj_per_mol": 124}
{"isomer": "Nc1ccc(COC(=O)OCCC(=O)O)cc1", "relative_enthalpy_kj_per_mol": 0}

C12H14F3OP (±3 kJ/mol):

{"isomer": "CP(C)CO/C=C\\c1ccc(C(F)(F)F)cc1", "relative_enthalpy_kj_per_mol": 97}
{"isomer": "CP(C)C[C@H](C=O)c1ccc(C(F)(F)F)cc1", "relative_enthalpy_kj_per_mol": 28}
{"isomer": "CP(C)CC(=O)Cc1ccc(C(F)(F)F)cc1", "relative_enthalpy_kj_per_mol": 0}